Bond dissociation enthalpies of C=C(C)CC(N=O)c1ccccc1, calculated (gas phase, 298.15 K, some bonds left out, machine-learned potential, ±0.6 kcal/mol)

| bond | radicals formed | bond dissociation enthalpy (kcal/mol) |
| --- | --- | --- |
| C-C | C=[C]CC(N=O)c1ccccc1 + [CH3] | 99.9 |
| C-C | [CH2]C(=C)C + O=N[CH]c1ccccc1 | 43.7 |
| C-N | C=C(C)C[CH]c1ccccc1 + [N]=O | 28.0 |
| C-C | C=C(C)C[CH]N=O + [c]1ccccc1 | 71.5 |
| C-H | [CH]=C(C)CC(N=O)c1ccccc1 + [H] | 112.3 |
| C-H | [CH2]C(=C)CC(N=O)c1ccccc1 + [H] | 88.4 |
| C-H | C=C(C)[CH]C(N=O)c1ccccc1 + [H] | 85.7 |
| C-H | C=C(C)C[C](N=O)c1ccccc1 + [H] | 65.5 |
| C-H | C=C(C)CC(N=O)c1[c]cccc1 + [H] | 112.8 |
| C-H | C=C(C)CC(N=O)c1c[c]ccc1 + [H] | 112.7 |
| C-H | C=C(C)CC(N=O)c1cc[c]cc1 + [H] | 112.9 |